Deprotonation enthalpies of NCN1CCC(F)C1, calculated (gas phase, 298.15 K, from a machine-learned potential, ±0.5 kcal/mol)

ion formed,atom,deprotonation enthalpy (kcal/mol)
[NH-]CN1CCC(F)C1,N,386.6